## Reaction thermochemistry, calculated (isolated molecules, 298.15 K, from a machine-learned potential, ±4 kJ/mol)

reaction	type	ΔH (kJ/mol)	Gibbs energy of reaction (kJ/mol)
CSc1ccc2c(Cc3ccccc3)c[nH]c2c1 + nitric acid, O[N+](=O)[O-] = CSc1ccc2c(Cc3ccccc3)c[nH]c2c1[N+](=O)[O-] + water, O	nitration of the aromatic ring with nitric acid	-118	-109
CSc1ccc2c(Cc3ccccc3)c[nH]c2c1 + methane, C = CSc1ccc2c(C)c[nH]c2c1 + toluene, Cc1ccccc1	exchange of groups with methane	14	-3
CSc1ccc2c(Cc3ccccc3)c[nH]c2c1 + nitric acid, O[N+](=O)[O-] = CSc1ccc2c(Cc3cccc([N+](=O)[O-])c3)c[nH]c2c1 + water, O	nitration of the aromatic ring with nitric acid	-130	-122
CSc1ccc2c(Cc3ccccc3)c[nH]c2c1 + hydrogen peroxide, OO = CS(=O)c1ccc2c(Cc3ccccc3)c[nH]c2c1 + water, O	oxidation of the sulfur atom with hydrogen peroxide	-220	-213
CSc1ccc2c(Cc3ccccc3)c[nH]c2c1 + chlorine, ClCl = CSc1ccc2c(Cc3cccc(Cl)c3)c[nH]c2c1 + hydrogen chloride, Cl	chlorination of the aromatic ring	-124	-121
CSc1ccc2c(Cc3ccccc3)c[nH]c2c1 + chlorine, ClCl = ClCSc1ccc2c(Cc3ccccc3)c[nH]c2c1 + hydrogen chloride, Cl	chlorination of a saturated carbon	-116	-112
CSc1ccc2c(Cc3ccccc3)c[nH]c2c1 + chlorine, ClCl = CSc1ccc2c(C(Cl)c3ccccc3)c[nH]c2c1 + hydrogen chloride, Cl	chlorination of a saturated carbon	-121	-119
CSc1ccc2c(Cc3ccccc3)c[nH]c2c1 + chlorine, ClCl = CSc1cc2[nH]cc(Cc3ccccc3)c2cc1Cl + hydrogen chloride, Cl	chlorination of the aromatic ring	-118	-115